Electron affinities of radicals, computed (gas phase, 298.15 K, from a machine-learned potential, ±2 kJ/mol)

radical: anion; electron affinity (kJ/mol)
[C]#Cc1nc(S(C)(=O)=O)cs1: [C-]#Cc1nc(S(C)(=O)=O)cs1; 393
C#Cc1nc(S([CH2])(=O)=O)cs1: C#Cc1nc(S([CH2-])(=O)=O)cs1; 248
[C]#Cc1nc(S)cs1: [C-]#Cc1nc(S)cs1; 352
C#Cc1nc([S])cs1: C#Cc1nc([S-])cs1; 248